Conformers (calculated, gas phase, atoms numbered as in the SMILES, hydrogens last, machine-learned potential, ±0.1 kcal/mol):

CO[C@H]1C[C@@H]2CC[C@@H](NC[C@H](N)c3cnn[nH]3)C[C@H]2C1

conformer,shape,relative energy (kcal/mol)
1,C1-O2-C3-C4 173°; C7-C8-N9-C10 -174°; C8-N9-C10-C11 166°; N9-C10-C11-N12 -60°; C10-C11-N12-H37 44°; C4 on C5 equatorial; N9 on C8 equatorial; C20 on C19 equatorial,0.00
2,C1-O2-C3-C4 80°; C7-C8-N9-C10 176°; C8-N9-C10-C11 66°; N9-C10-C11-N12 -175°; C10-C11-N12-H37 169°; C4 on C5 equatorial; N9 on C8 equatorial; C20 on C19 equatorial; hydrogen bond N17-H···N9 2.10 Å,0.74
3,C1-O2-C3-C4 173°; C7-C8-N9-C10 177°; C8-N9-C10-C11 68°; N9-C10-C11-N12 -174°; C10-C11-N12-H37 -74°; C4 on C5 equatorial; N9 on C8 equatorial; C20 on C19 equatorial; hydrogen bond N17-H···N9 2.11 Å,0.77
4,C1-O2-C3-C4 79°; C7-C8-N9-C10 -175°; C8-N9-C10-C11 166°; N9-C10-C11-N12 -60°; C10-C11-N12-H37 -60°; C4 on C5 equatorial; N9 on C8 equatorial; C20 on C19 equatorial,0.99
5,C1-O2-C3-C4 -54°; C7-C8-N9-C10 -74°; C8-N9-C10-C11 -172°; N9-C10-C11-N12 57°; C10-C11-N12-H37 76°; C4 on C5 equatorial; N9 on C8 equatorial; C20 on C19 equatorial; hydrogen bond N17-H···N9 2.13 Å,1.19

CO[C@H]1C[C@@H]2CC[C@@H](NC[C@@H](N)c3cnn[nH]3)C[C@@H]2C1

conformer,shape,relative energy (kcal/mol)
1,C1-O2-C3-C4 70°; C7-C8-N9-C10 -162°; C8-N9-C10-C11 88°; N9-C10-C11-N12 61°; C10-C11-N12-H37 -163°; C4 on C5 equatorial; N9 on C8 equatorial; C20 on C19 axial,0.00
2,C1-O2-C3-C4 165°; C7-C8-N9-C10 -176°; C8-N9-C10-C11 166°; N9-C10-C11-N12 170°; C10-C11-N12-H37 -171°; C4 on C5 equatorial; N9 on C8 equatorial; C20 on C19 axial; hydrogen bond N17-H···N9 2.16 Å,0.00
3,C1-O2-C3-C4 166°; C7-C8-N9-C10 51°; C8-N9-C10-C11 166°; N9-C10-C11-N12 -57°; C10-C11-N12-H37 -80°; C4 on C5 equatorial; N9 on C8 equatorial; C20 on C19 axial,0.67
4,C1-O2-C3-C4 167°; C7-C8-N9-C10 -163°; C8-N9-C10-C11 97°; N9-C10-C11-N12 -176°; C10-C11-N12-H37 -55°; C4 on C5 equatorial; N9 on C8 equatorial; C20 on C19 axial,0.83
5,C1-O2-C3-C4 167°; C7-C8-N9-C10 -161°; C8-N9-C10-C11 -149°; N9-C10-C11-N12 -179°; C10-C11-N12-H37 -175°; C4 on C5 equatorial; N9 on C8 equatorial; C20 on C19 axial,2.07